## Conformers, computed (gas phase, atoms numbered as in the SMILES, hydrogens last, machine-learned potential, ±0.4 kJ/mol)

### Cc1c(C(F)(F)[Si](C)(C)C)nn(C(F)(F)NO)c1[N+](=O)[O-]

conformer: shape | relative energy (kJ/mol)
1: C2-C3-C4-F5 -48°; C3-C4-Si7-C8 177°; N11-N12-C13-F14 -142°; N12-C13-N16-O17 -58°; C13-N16-O17-H35 -112° | 0.0
2: C2-C3-C4-F5 -52°; C3-C4-Si7-C8 178°; N11-N12-C13-F14 -133°; N12-C13-N16-O17 174°; C13-N16-O17-H35 114°; hydrogen bond N16-H···O20 2.14 Å | 0.1
3: C2-C3-C4-F5 24°; C3-C4-Si7-C8 -67°; N11-N12-C13-F14 95°; N12-C13-N16-O17 -57°; C13-N16-O17-H35 -112° | 5.0
4: C2-C3-C4-F5 -145°; C3-C4-Si7-C8 63°; N11-N12-C13-F14 111°; N12-C13-N16-O17 -68°; C13-N16-O17-H35 102° | 8.1
5: C2-C3-C4-F5 18°; C3-C4-Si7-C8 -65°; N11-N12-C13-F14 137°; N12-C13-N16-O17 -175°; C13-N16-O17-H35 -113°; hydrogen bond N16-H···O21 2.16 Å | 10.3

### CC(C)CN(C=O)CCF

1: C1-C2-C4-N5 -62°; C2-C4-N5-C6 106°; C4-N5-C6-O7 179°; C4-N5-C8-C9 -94°; N5-C8-C9-F10 65° | 0.0
2: C1-C2-C4-N5 177°; C2-C4-N5-C6 109°; C4-N5-C6-O7 178°; C4-N5-C8-C9 110°; N5-C8-C9-F10 -70° | 0.2
3: C1-C2-C4-N5 64°; C2-C4-N5-C6 -95°; C4-N5-C6-O7 -177°; C4-N5-C8-C9 94°; N5-C8-C9-F10 -65° | 5.0
4: C1-C2-C4-N5 -63°; C2-C4-N5-C6 114°; C4-N5-C6-O7 178°; C4-N5-C8-C9 106°; N5-C8-C9-F10 -178° | 5.9
5: C1-C2-C4-N5 -174°; C2-C4-N5-C6 -103°; C4-N5-C6-O7 180°; C4-N5-C8-C9 97°; N5-C8-C9-F10 -175° | 6.4

### C=CC(=O)C(=O)[S@@](C)=O

1: C1-C2-C3-O4 -1°; C2-C3-C5-O6 2°; C3-C5-S7-C8 72° | 0.0
2: C1-C2-C3-O4 -174°; C2-C3-C5-O6 22°; C3-C5-S7-C8 67° | 2.5
3: C1-C2-C3-O4 179°; C2-C3-C5-O6 78°; C3-C5-S7-C8 -93° | 3.4
4: C1-C2-C3-O4 178°; C2-C3-C5-O6 -57°; C3-C5-S7-C8 -156° | 4.3

### COc1c[nH]c(C(F)(F)F)n1

1: C1-O2-C3-C4 180°; N5-C6-C7-F8 1° | 0.0
2: C1-O2-C3-C4 0°; N5-C6-C7-F8 119° | 6.3

### N#CCC(=O)SCc1ccc(C#N)cc1

1: C2-C3-C4-O5 83°; C3-C4-S6-C7 179°; C4-S6-C7-C8 85°; S6-C7-C8-C9 81° | 0.0
2: C2-C3-C4-O5 100°; C3-C4-S6-C7 -180°; C4-S6-C7-C8 83°; S6-C7-C8-C9 -103° | 0.2
3: C2-C3-C4-O5 1°; C3-C4-S6-C7 -180°; C4-S6-C7-C8 179°; S6-C7-C8-C9 -90° | 4.5
4: C2-C3-C4-O5 94°; C3-C4-S6-C7 177°; C4-S6-C7-C8 -180°; S6-C7-C8-C9 95° | 4.5

### C#C[C@@H](O)/C=C/C(=O)N(C)C

1: C2-C3-O4-H14 64°; C2-C3-C5-C6 0°; C5-C6-C7-O8 16°; C6-C7-N9-C10 -176° | 0.0
2: C2-C3-O4-H14 -44°; C2-C3-C5-C6 -122°; C5-C6-C7-O8 14°; C6-C7-N9-C10 -174° | 0.6
3: C2-C3-O4-H14 46°; C2-C3-C5-C6 -131°; C5-C6-C7-O8 -14°; C6-C7-N9-C10 -7° | 0.9
4: C2-C3-O4-H14 -55°; C2-C3-C5-C6 8°; C5-C6-C7-O8 -19°; C6-C7-N9-C10 176° | 3.2
5: C2-C3-O4-H14 48°; C2-C3-C5-C6 123°; C5-C6-C7-O8 15°; C6-C7-N9-C10 9° | 5.0